Relaxed molecules, computed positions (Å). Atoms in the order of the SMILES, hydrogens last

C1: at (2.575, -2.094, -1.133)
C2: at (1.481, -1.348, -1.338)
C3: at (1.008, -0.993, -2.716)
C4: at (0.667, -0.838, -0.236)
C5: at (-0.594, -0.273, -0.238)
C6: at (-0.874, 0.014, 1.114)
C7: at (-2.110, 0.625, 1.691)
O8: at (-2.464, 1.842, 1.065)
C9: at (-1.525, 2.864, 1.321)
N10: at (0.142, -0.328, 1.900)
N11: at (1.055, -0.852, 1.065)
H12: at (3.165, -2.447, -1.965)
H13: at (2.902, -2.384, -0.144)
H14: at (1.676, -1.406, -3.469)
H15: at (0.006, -1.384, -2.890)
H16: at (0.963, 0.088, -2.841)
H17: at (-1.227, -0.094, -1.088)
H18: at (-1.955, 0.767, 2.766)
H19: at (-2.963, -0.036, 1.547)
H20: at (-1.418, 3.034, 2.397)
H21: at (-1.903, 3.765, 0.849)
H22: at (-0.544, 2.622, 0.907)
H23: at (1.940, -1.143, 1.434)

Bonds of each atom but hydrogen, with their lengths:
C1: C2 1.340, H12 1.079, H13 1.081
C2: C1 1.340, C3 1.500, C4 1.462
C3: C2 1.500, H14 1.088, H15 1.090, H16 1.089
C4: C2 1.462, C5 1.382, N11 1.358
C5: C4 1.382, C6 1.410, H17 1.075
C6: C5 1.410, C7 1.495, N10 1.329
C7: C6 1.495, O8 1.414, H18 1.095, H19 1.089
O8: C7 1.414, C9 1.411
C9: O8 1.411, H20 1.095, H21 1.085, H22 1.092
N10: C6 1.329, N11 1.344
N11: C4 1.358, N10 1.344, H23 1.002

Double bond: C1=C2
Aromatic bonds: C4:C5, C4:N11, C5:C6, C6:N10, N10:N11

SMILES: C=C(C)c1cc(COC)n[nH]1

C1: at (2.699, -0.829, -1.419)
S2: at (2.256, -0.300, 0.204)
O3: at (1.267, -1.208, 0.717)
O4: at (3.447, -0.027, 0.941)
C5: at (1.394, 1.241, -0.087)
C6: at (0.017, 0.874, -0.576)
O7: at (-0.258, 0.723, -1.742)
C8: at (-1.042, 0.670, 0.515)
O9: at (-0.967, 1.312, 1.532)
C10: at (-2.120, -0.322, 0.173)
C11: at (-3.264, -0.347, 1.153)
F12: at (-2.876, -0.711, 2.372)
F13: at (-3.861, 0.842, 1.246)
F14: at (-4.189, -1.227, 0.746)
H15: at (1.810, -0.851, -2.044)
H16: at (3.108, -1.830, -1.298)
H17: at (3.450, -0.153, -1.815)
H18: at (1.356, 1.734, 0.883)
H19: at (1.943, 1.830, -0.817)
H20: at (-1.663, -1.312, 0.140)
H21: at (-2.506, -0.108, -0.822)

Bonds of each atom but hydrogen, with their lengths:
C1: S2 1.764, H15 1.087, H16 1.088, H17 1.085
S2: C1 1.764, O3 1.437, O4 1.427, C5 1.790
O3: S2 1.437
O4: S2 1.427
C5: S2 1.790, C6 1.507, H18 1.089, H19 1.087
C6: C5 1.507, O7 1.207, C8 1.534
O7: C6 1.207
C8: C6 1.534, O9 1.205, C10 1.504
O9: C8 1.205
C10: C8 1.504, C11 1.507, H20 1.091, H21 1.088
C11: C10 1.507, F12 1.330, F13 1.334, F14 1.340
F12: C11 1.330
F13: C11 1.334
F14: C11 1.340

Double bonds: S2=O3, S2=O4, C6=O7, C8=O9

SMILES: CS(=O)(=O)CC(=O)C(=O)CC(F)(F)F

C1: at (-1.815, 1.656, -0.433)
C2: at (-1.066, 0.758, -1.073)
C3: at (-1.524, -0.006, -2.278)
C4: at (0.311, 0.440, -0.617)
O5: at (0.779, 1.055, 0.580)
C6: at (0.548, -0.356, 0.593)
S7: at (1.945, -1.433, 0.678)
C8: at (2.249, -1.326, 2.453)
H9: at (-2.820, 1.875, -0.764)
H10: at (-1.426, 2.185, 0.426)
H11: at (-2.547, 0.255, -2.538)
H12: at (-0.886, 0.206, -3.137)
H13: at (-1.474, -1.081, -2.098)
H14: at (1.065, 0.369, -1.396)
H15: at (-0.310, -0.647, 1.190)
H16: at (3.107, -1.956, 2.668)
H17: at (2.474, -0.302, 2.735)
H18: at (1.391, -1.692, 3.012)

Bonds of each atom but hydrogen, with their lengths:
C1: C2 1.333, H9 1.081, H10 1.081
C2: C1 1.333, C3 1.498, C4 1.485
C3: C2 1.498, H11 1.087, H12 1.091, H13 1.091
C4: C2 1.485, O5 1.425, C6 1.468, H14 1.086
O5: C4 1.425, C6 1.430
C6: C4 1.468, O5 1.430, S7 1.766, H15 1.085
S7: C6 1.766, C8 1.804
C8: S7 1.804, H16 1.086, H17 1.086, H18 1.087

Double bond: C1=C2

SMILES: C=C(C)[C@H]1O[C@@H]1SC